Computed conformers (gas phase, atoms numbered as in the SMILES, hydrogens last, ±0.4 kJ/mol)

**COC(=O)c1cccc(C)c1OCc1ncco1**

| conformer | shape | relative energy (kJ/mol) |
| --- | --- | --- |
| 1 | C1-O2-C3-O4 -1°; O2-C3-C5-C6 -23°; C9-C11-O12-C13 -101°; C11-O12-C13-C14 73°; O12-C13-C14-N15 94° | 0.00 |
| 2 | C1-O2-C3-O4 1°; O2-C3-C5-C6 33°; C9-C11-O12-C13 90°; C11-O12-C13-C14 -148°; O12-C13-C14-N15 104° | 0.99 |
| 3 | C1-O2-C3-O4 -4°; O2-C3-C5-C6 147°; C9-C11-O12-C13 -85°; C11-O12-C13-C14 -176°; O12-C13-C14-N15 -110° | 2.53 |

**N[C@@H](CCO)C(=O)NCc1ccccc1**

| conformer | shape | relative energy (kJ/mol) |
| --- | --- | --- |
| 1 | H16-N1-C2-C3 38°; N1-C2-C3-C4 169°; C2-C3-C4-O5 50°; C3-C4-O5-H23 -77°; N1-C2-C6-O7 161°; hydrogen bond O5-H···O7 2.00 Å | 0.00 |
| 2 | H16-N1-C2-C3 36°; N1-C2-C3-C4 169°; C2-C3-C4-O5 50°; C3-C4-O5-H23 -78°; N1-C2-C6-O7 161°; hydrogen bond O5-H···O7 1.99 Å | 4.98 |
| 3 | H16-N1-C2-C3 -78°; N1-C2-C3-C4 -61°; C2-C3-C4-O5 69°; C3-C4-O5-H23 -45°; N1-C2-C6-O7 -29°; hydrogen bond O5-H···N1 1.98 Å | 13.23 |
| 4 | H16-N1-C2-C3 -45°; N1-C2-C3-C4 -155°; C2-C3-C4-O5 65°; C3-C4-O5-H23 -169°; N1-C2-C6-O7 -157° | 16.90 |
| 5 | H16-N1-C2-C3 168°; N1-C2-C3-C4 -60°; C2-C3-C4-O5 -52°; C3-C4-O5-H23 -172°; N1-C2-C6-O7 162° | 18.36 |

**NCN1CC[C@@H](C(N)=O)CC1=O**

| conformer | shape | relative energy (kJ/mol) |
| --- | --- | --- |
| 1 | H13-N1-C2-N3 58°; N1-C2-N3-C4 -87°; C5-C6-C7-N8 126°; C6-C7-N8-H22 -179° | 0.00 |
| 2 | H13-N1-C2-N3 -58°; N1-C2-N3-C4 92°; C5-C6-C7-N8 -126°; C6-C7-N8-H22 -175° | 3.08 |
| 3 | H13-N1-C2-N3 78°; N1-C2-N3-C4 81°; C5-C6-C7-N8 -121°; C6-C7-N8-H22 -177° | 3.87 |
| 4 | H13-N1-C2-N3 -58°; N1-C2-N3-C4 91°; C5-C6-C7-N8 58°; C6-C7-N8-H22 11° | 11.02 |